Bond lengths and angles, calculated (isolated molecules, atoms numbered as in the SMILES, hydrogens last)

**O=C(O)[C@H]1CCC[C@@H](C(F)(F)F)C1**

bond: length (Å)
O1=C2: 1.203
C2-O3: 1.351
C2-C4: 1.506
C4-C5: 1.534
C5-C6: 1.523
C6-C7: 1.524
C7-C8: 1.527
C8-C9: 1.509
C9-F10: 1.341
C9-F11: 1.340
C9-F12: 1.340
C8-C13: 1.527
C13-C4: 1.523

angle: value (degrees)
O1-C2-O3: 122.4
O1-C2-C4: 125.9
O3-C2-C4: 111.6
C2-C4-C5: 110.0
C2-C4-C13: 110.7
C5-C4-C13: 111.2
C4-C5-C6: 110.5
C5-C6-C7: 111.4
C6-C7-C8: 110.4
C7-C8-C9: 111.0
C7-C8-C13: 111.3
C9-C8-C13: 110.7
C8-C9-F10: 111.6
C8-C9-F11: 111.8

**NCC/C=C/c1cccc(CO)c1**

bond: length (Å)
N1-C2: 1.459
C2-C3: 1.526
C3-C4: 1.496
C4=C5: 1.338
C5-C6: 1.469
C6:C7: 1.398
C7:C8: 1.389
C8:C9: 1.389
C9:C10: 1.395
C10-C11: 1.508
C11-O12: 1.418
C10:C13: 1.390
C13:C6: 1.399

angle: value (degrees)
N1-C2-C3: 109.7
C2-C3-C4: 111.6
C3-C4-C5: 124.0
C4-C5-C6: 126.8
C5-C6-C7: 118.7
C5-C6-C13: 122.9
C7-C6-C13: 118.3
C6-C7-C8: 120.9
C7-C8-C9: 120.0
C8-C9-C10: 120.0
C9-C10-C11: 120.3
C9-C10-C13: 119.5
C11-C10-C13: 120.2
C10-C11-O12: 113.4

**FC(F)(F)c1ccc(-c2cccc(CCl)c2)cc1**

bond: length (Å)
F1-C2: 1.342
C2-F3: 1.338
C2-F4: 1.337
C2-C5: 1.499
C5:C6: 1.389
C6:C7: 1.388
C7:C8: 1.396
C8-C9: 1.478
C9:C10: 1.398
C10:C11: 1.388
C11:C12: 1.390
C12:C13: 1.392
C13-C14: 1.494
C14-Cl15: 1.798
C13:C16: 1.393
C8:C17: 1.398
C17:C18: 1.387
C18:C5: 1.391
C16:C9: 1.395

angle: value (degrees)
F1-C2-F3: 106.7
F1-C2-F4: 106.9
F1-C2-C5: 111.5
F3-C2-F4: 107.4
F3-C2-C5: 111.9
F4-C2-C5: 112.2
C2-C5-C6: 120.3
C2-C5-C18: 119.4
C6-C5-C18: 120.2
C5-C6-C7: 119.7
C6-C7-C8: 120.9
C7-C8-C9: 120.6
C7-C8-C17: 118.7
C9-C8-C17: 120.7